# Bonds broken and formed (calculated, gas phase, 298.15 K, bond dissociation enthalpies in kJ/mol, machine-learned potential, ±2 kJ/mol)

N#CC(Br)C[N+](=O)[O-] + N (ammonia) -> N[N+](=O)[O-] + CC(Br)C#N; broken N-C in N#CC(Br)C[N+](=O)[O-] 232.0, N-H in N (ammonia) 448.6; formed N-N in N[N+](=O)[O-] 215.4, C-H in CC(Br)C#N 422.3; ΔH 680.6 - 637.7 = 42.9 kJ/mol

N#CC(CBr)C(F)F + OO (hydrogen peroxide) -> N#CC(O)CBr + OC(F)F; broken C-C in N#CC(CBr)C(F)F 345.6, O-O in OO (hydrogen peroxide) 209.5; formed C-O in N#CC(O)CBr 354.0, C-O in OC(F)F 468.1; ΔH 555.1 - 822.1 = -267.0 kJ/mol

N#CC(CF)C(N)=O + [H][H] (hydrogen) -> NC=O (formamide) + N#CCCF; broken C-C in N#CC(CF)C(N)=O 331.8, H-H in [H][H] (hydrogen) 435.4; formed C-H in NC=O (formamide) 392.6, C-H in N#CCCF 396.0; ΔH 767.2 - 788.6 = -21.4 kJ/mol

N#CC(CF)CCl + O (water) -> N#CC(O)(CF)CCl + [H][H] (hydrogen); broken C-H in N#CC(CF)CCl 384.4, O-H in O (water) 496.4; formed C-O in N#CC(O)(CF)CCl 360.6, H-H in [H][H] (hydrogen) 435.4; ΔH 880.8 - 796.0 = 84.8 kJ/mol